**Reaction enthalpies from bond strengths, computed (isolated molecules, 298.15 K, bond dissociation enthalpies in kJ/mol, machine-learned potential, ±2 kJ/mol)**

CC(C)(C)CS(=O)(=O)NCCO + hydrogen peroxide, OO → CC(C)(C)CS(=O)(=O)NCO + OCO: ΔH -255.0 kJ/mol
  broken: C-C in CC(C)(C)CS(=O)(=O)NCCO 348.9, O-O in hydrogen peroxide, OO 209.5
  formed: C-O in CC(C)(C)CS(=O)(=O)NCO 400.6, C-O in OCO 412.8